**Bond strengths, computed (isolated molecules, 298.15 K, from a machine-learned potential, ±0.5 kcal/mol)**

**CC#CCC(=O)CN**

bond: radicals formed | bond dissociation enthalpy (kcal/mol)
C-C: methyl radical, [CH3] + [C]#CCC(=O)CN | 126.2
C-C: [C]#CC + [CH2]C(=O)CN | 117.7
C-C: [CH2]C#CC + NC[C]=O | 71.1
C-C: CC#CC[C]=O + [CH2]N | 78.1
C-N: [CH2]C(=O)CC#CC + amino radical, [NH2] | 80.2
C-H: [CH2]C#CCC(=O)CN + hydrogen atom, [H] | 91.1
C-H: CC#C[CH]C(=O)CN + hydrogen atom, [H] | 82.6
C-H: CC#CCC(=O)[CH]N + hydrogen atom, [H] | 75.3
N-H: CC#CCC(=O)C[NH] + hydrogen atom, [H] | 100.2

**CC(=O)CBr**

C-C: methyl radical, [CH3] + O=[C]CBr | 83.9
C-C: acetyl radical, C[C]=O + [CH2]Br | 80.8
C-Br: [CH2]C(C)=O + bromine atom, [Br] | 62.5
C-H: [CH2]C(=O)CBr + hydrogen atom, [H] | 95.9
C-H: CC(=O)[CH]Br + hydrogen atom, [H] | 90.7

**CC(=O)CC(=O)CCN**

C-C: methyl radical, [CH3] + NCCC(=O)C[C]=O | 85.3
C-C: acetyl radical, C[C]=O + [CH2]C(=O)CCN | 77.1
C-C: [CH2]C(C)=O + NCC[C]=O | 77.9
C-C: CC(=O)C[C]=O + [CH2]CN | 86.4
C-C: [CH2]C(=O)CC(C)=O + [CH2]N | 78.1
C-N: [CH2]CC(=O)CC(C)=O + amino radical, [NH2] | 86.6
C-H: [CH2]C(=O)CC(=O)CCN + hydrogen atom, [H] | 96.7
C-H: CC(=O)[CH]C(=O)CCN + hydrogen atom, [H] | 92.2
C-H: CC(=O)CC(=O)[CH]CN + hydrogen atom, [H] | 93.3
C-H: CC(=O)CC(=O)C[CH]N + hydrogen atom, [H] | 92.4
N-H: CC(=O)CC(=O)CC[NH] + hydrogen atom, [H] | 100.7